## Electron affinities of radicals (computed, isolated molecules, 298.15 K, machine-learned potential, ±0.019 eV)

radical: anion; electron affinity (eV)
CN=NCCC[O]: CN=NCCC[O-]; 2.082